Calculated enthalpies of homolysis (gas phase, 298.15 K, ±0.6 kcal/mol)

**CP(C)(=O)CCCCCl**

bond,radicals formed,enthalpy of homolysis (kcal/mol)
C-P,[CH3] + C[P](=O)CCCCCl,85.7
C-P,C[P](C)=O + [CH2]CCCCl,85.1
C-C,[CH2]P(C)(C)=O + [CH2]CCCl,90.0
C-C,[CH2]CP(C)(C)=O + [CH2]CCl,88.6
C-C,[CH2]CCP(C)(C)=O + [CH2]Cl,89.1
C-Cl,[CH2]CCCP(C)(C)=O + [Cl],85.5
C-H,[CH2]P(C)(=O)CCCCCl + [H],102.2
C-H,CP(C)(=O)[CH]CCCCl + [H],98.8
C-H,CP(C)(=O)C[CH]CCCl + [H],96.0
C-H,CP(C)(=O)CC[CH]CCl + [H],98.4
C-H,CP(C)(=O)CCC[CH]Cl + [H],97.3

**C#Cc1cc(OC(C)=O)nc(C(C)=O)c1**

bond,radicals formed,enthalpy of homolysis (kcal/mol)
C-C,[C]#C + CC(=O)Oc1c[c]cc(C(C)=O)n1,138.6
C-O,C#Cc1c[c]nc(C(C)=O)c1 + CC([O])=O,98.7
C-O,C#Cc1cc([O])nc(C(C)=O)c1 + C[C]=O,81.3
C-C,C#Cc1cc(O[C]=O)nc(C(C)=O)c1 + [CH3],93.0
C-C,C#Cc1c[c]nc(OC(C)=O)c1 + C[C]=O,94.9
C-C,C#Cc1cc([C]=O)nc(OC(C)=O)c1 + [CH3],89.3
C-H,[C]#Cc1cc(OC(C)=O)nc(C(C)=O)c1 + [H],134.1
C-H,C#Cc1[c]c(OC(C)=O)nc(C(C)=O)c1 + [H],116.2
C-H,C#Cc1cc(OC([CH2])=O)nc(C(C)=O)c1 + [H],98.6
C-H,C#Cc1cc(OC(C)=O)nc(C([CH2])=O)c1 + [H],95.6
C-H,C#Cc1[c]c(C(C)=O)nc(OC(C)=O)c1 + [H],117.3

**FC(F)C1CCCO1**

bond,radicals formed,enthalpy of homolysis (kcal/mol)
C-F,[F] + F[CH]C1CCCO1,121.5
C-C,F[CH]F + [CH]1CCCO1,90.6
C-H,F[C](F)C1CCCO1 + [H],102.4
C-H,FC(F)[C]1CCCO1 + [H],93.8
C-H,FC(F)C1[CH]CCO1 + [H],99.1
C-H,FC(F)C1C[CH]CO1 + [H],98.8
C-H,FC(F)C1CC[CH]O1 + [H],95.4

**C[Si](C)(C)N(O)c1c(F)c[nH]c1N**

bond,radicals formed,enthalpy of homolysis (kcal/mol)
C-Si,[CH3] + C[Si](C)N(O)c1c(F)c[nH]c1N,93.1
N-Si,C[Si](C)C + Nc1[nH]cc(F)c1[N]O,76.0
N-O,C[Si](C)(C)[N]c1c(F)c[nH]c1N + [OH],42.0
C-N,C[Si](C)(C)[N]O + Nc1[c]c(F)c[nH]1,96.5
C-F,C[Si](C)(C)N(O)c1[c]c[nH]c1N + [F],127.7
C-N,C[Si](C)(C)N(O)c1[c][nH]cc1F + [NH2],104.8
C-H,[CH2][Si](C)(C)N(O)c1c(F)c[nH]c1N + [H],101.6
O-H,C[Si](C)(C)N([O])c1c(F)c[nH]c1N + [H],70.2
C-H,C[Si](C)(C)N(O)c1c(F)[c][nH]c1N + [H],113.1
N-H,C[Si](C)(C)N(O)C1=C(N)[N]C=C1F + [H],76.0
N-H,C[Si](C)(C)N(O)c1c(F)c[nH]c1[NH] + [H],77.0

**N#Cc1cnccc1-c1ccccc1**

bond,radicals formed,enthalpy of homolysis (kcal/mol)
C-C,[C]#N + [c]1cnccc1-c1ccccc1,132.4
C-C,N#Cc1[c]ccnc1 + [c]1ccccc1,119.3
C-H,N#Cc1[c]nccc1-c1ccccc1 + [H],108.6
C-H,N#Cc1cn[c]cc1-c1ccccc1 + [H],108.1
C-H,N#Cc1cnc[c]c1-c1ccccc1 + [H],113.9
C-H,N#Cc1cnccc1-c1[c]cccc1 + [H],112.9
C-H,N#Cc1cnccc1-c1c[c]ccc1 + [H],113.0
C-H,N#Cc1cnccc1-c1cc[c]cc1 + [H],113.1